Binding of pairs of molecules, calculated (gas phase, best geometry found, against the relaxed molecules far apart, ±0.4 kJ/mol)

pair: energy gained on contact (kJ/mol)
F (hydrogen fluoride) with C#N (hydrogen cyanide): 31
CNC (dimethylamine) with [SiH4]: 17
C[C@@H]([SiH3])Br with Nc1ccccc1 (aniline): 27
[H][H] (hydrogen) with C=CC=O (acrolein): 4
c1ccccc1 (benzene) with c1ccsc1 (thiophene): 15
N=C(O)C[SiH3] with C1CO1 (ethylene oxide): 43
OB(O)CS with CF (fluoromethane): 9
OC[C@@H]1O[C@@H]1O with CNC (dimethylamine): 35